Enthalpies of isomers, calculated (isolated molecules, 298.15 K)

**C10H17ClFNO (±0.01 eV)**

isomer	ΔH relative to the lowest isomer listed (eV)
CC[C@H]1C[C@@H]2CCN[C@]2(Cl)[C@@H]1[C@H](O)F	0.000
CC[C@H]1C[C@H]2CCN[C@]2(Cl)[C@@H]1[C@@H](O)F	0.264
CC[C@H]1C[C@H]2CCN[C@]2(Cl)[C@@H]1[C@H](O)F	0.282
CC[C@H]1C[C@H]2CCN[C@]2(Cl)[C@H]1[C@@H](O)F	0.375

**C10H16O2S (±0.02 eV)**

isomer	ΔH relative to the lowest isomer listed (eV)
C1CS[C@H]2[C@H](C1)CO[C@H]1OCC[C@H]12	0.000
C#CC[C@@H]1CC[C@@H](S(C)(=O)=O)CC1	1.378

**C13H24N2O2Si (±0.012 eV)**

isomer	ΔH relative to the lowest isomer listed (eV)
C[Si](C)(C)[C@H]1COC[C@@H](CCCc2nnco2)C1	0.000
C[Si](C)(C)[C@H]1COC[C@H](CCCc2nnco2)C1	0.004

**C8H9F3OS (±0.01 eV)**

isomer	ΔH relative to the lowest isomer listed (eV)
CS/C=C/C=C/C=C\OC(F)(F)F	0.000
CS/C=C/C=C/C=C/OC(F)(F)F	0.015
CS/C=C/C=C\C=C/OC(F)(F)F	0.052
CS/C=C/C=C\C=C\OC(F)(F)F	0.069

**C7H12F2O (±0.009 eV)**

isomer	ΔH relative to the lowest isomer listed (eV)
CC(C)/C=C(\O)CC(F)F	0.000
CC(C)/C=C(/O)CC(F)F	0.029

**C5H5NO3 (±0.018 eV)**

isomer	ΔH relative to the lowest isomer listed (eV)
NC(=O)CC(=C=O)C=O	0.000
NC(=O)C(=C=O)CC=O	0.291